**Bonds broken and formed (computed, isolated molecules, 298.15 K, bond dissociation enthalpies in kJ/mol, ±3 kJ/mol)**

N#Cc1ccc(C(N)CCC(=O)O)cc1 + ammonia (N) → Nc1ccc(C(N)CCC(=O)O)cc1 + hydrogen cyanide (C#N)
Broken: C-C in N#Cc1ccc(C(N)CCC(=O)O)cc1 558, N-H in ammonia (N) 449
Formed: C-N in Nc1ccc(C(N)CCC(=O)O)cc1 435, C-H in hydrogen cyanide (C#N) 528
ΔH = 1007 - 963 = 44 kJ/mol

N#Cc1ccc(C(N)Cc2ccc(N)cc2)cc1 + methane (C) → Cc1ccc(N)cc1 + CC(N)c1ccc(C#N)cc1
Broken: C-C in N#Cc1ccc(C(N)Cc2ccc(N)cc2)cc1 443, C-H in methane (C) 438
Formed: C-C in Cc1ccc(N)cc1 433, C-H in CC(N)c1ccc(C#N)cc1 428
ΔH = 881 - 861 = 20 kJ/mol